Proton affinities, computed (gas phase, 298.15 K, ±2 kJ/mol)

**CN(C)C1C(=O)NC1c1ccc(Cl)cc1**

| ion formed | atom | proton affinity (kJ/mol) |
| --- | --- | --- |
| C[NH+](C)C1C(=O)NC1c1ccc(Cl)cc1 | N | 947 |
| CN(C)C1C(=[OH+])NC1c1ccc(Cl)cc1 | O | 881 |

**CN(C)C1NC(=O)C1Cl**

| ion formed | atom | proton affinity (kJ/mol) |
| --- | --- | --- |
| C[NH+](C)C1NC(=O)C1Cl | N | 916 |
| CN(C)C1NC(=[OH+])C1Cl | O | 855 |